# Effects of one substituent, computed (isolated molecules, 298.15 K, from a machine-learned potential, ±0.02 eV)

## Bond dissociation enthalpy

substituent: molecule | product | bond dissociation enthalpy (eV)
methylthio: CSCOC(=O)C(N)S | CS[CH]OC(=O)C(N)S + [H] | 4.100
acetyl: CC(=O)COC(=O)C(N)S | CC(=O)[CH]OC(=O)C(N)S + [H] | 3.857
chloro: NC(S)C(=O)OCCl | NC(S)C(=O)O[CH]Cl + [H] | 4.290
phenyl: NC(S)C(=O)OCc1ccccc1 | NC(S)C(=O)O[CH]c1ccccc1 + [H] | 3.863
bromo: NC(S)C(=O)OCBr | NC(S)C(=O)O[CH]Br + [H] | 4.254

ethynyl: C#CC(Nc1ccc([N+](=O)[O-])cc1)C(=O)O | C#C[CH]Nc1ccc([N+](=O)[O-])cc1 + O=[C]O | 3.041
H: O=C(O)CNc1ccc([N+](=O)[O-])cc1 | O=[C]O + [CH2]Nc1ccc([N+](=O)[O-])cc1 | 3.630
acetamido: CC(=O)NC(Nc1ccc([N+](=O)[O-])cc1)C(=O)O | CC(=O)N[CH]Nc1ccc([N+](=O)[O-])cc1 + O=[C]O | 3.764
methoxymethyl: COCC(Nc1ccc([N+](=O)[O-])cc1)C(=O)O | COC[CH]Nc1ccc([N+](=O)[O-])cc1 + O=[C]O | 3.552
methoxycarbonyl: COC(=O)C(Nc1ccc([N+](=O)[O-])cc1)C(=O)O | COC(=O)[CH]Nc1ccc([N+](=O)[O-])cc1 + O=[C]O | 2.978

## Proton affinity

substituent: molecule | product | proton affinity (eV)
isopropenyl: C=C(C)CPB(O)O | C=C(C)C[PH2+]B(O)O | 9.435
4-cyanophenyl: N#Cc1ccc(CPB(O)O)cc1 | N#Cc1ccc(C[PH2+]B(O)O)cc1 | 9.236
H: CPB(O)O | C[PH2+]B(O)O | 9.357
trimethylsilyl: C[Si](C)(C)CPB(O)O | C[Si](C)(C)C[PH2+]B(O)O | 9.649
fluoromethyl: OB(O)PCCF | OB(O)[PH2+]CCF | 9.282